# Conformers (computed, gas phase, atoms numbered as in the SMILES, hydrogens last, ±0.4 kJ/mol)

## CC(=O)NC(O)(O)Cc1ccccc1

conformer	shape	energy above the lowest (kJ/mol)
1	C1-C2-N4-C5 -175°; C2-N4-C5-O6 62°; N4-C5-O6-H19 -59°; N4-C5-O7-H20 56°; N4-C5-C8-C9 -48°; hydrogen bond O6-H···O3 2.22 Å; hydrogen bond O7-H···O3 2.06 Å	0.00
2	C1-C2-N4-C5 170°; C2-N4-C5-O6 168°; N4-C5-O6-H19 -80°; N4-C5-O7-H20 -46°; N4-C5-C8-C9 -53°; hydrogen bond O7-H···O3 1.87 Å	0.08
3	C1-C2-N4-C5 169°; C2-N4-C5-O6 153°; N4-C5-O6-H19 -80°; N4-C5-O7-H20 -33°; N4-C5-C8-C9 58°; hydrogen bond O7-H···O3 1.75 Å	3.91
4	C1-C2-N4-C5 169°; C2-N4-C5-O6 44°; N4-C5-O6-H19 -43°; N4-C5-O7-H20 153°; N4-C5-C8-C9 52°; hydrogen bond O6-H···O3 1.81 Å	4.41
5	C1-C2-N4-C5 179°; C2-N4-C5-O6 41°; N4-C5-O6-H19 -44°; N4-C5-O7-H20 150°; N4-C5-C8-C9 -50°; hydrogen bond O6-H···O3 1.83 Å	7.99

## CC(C)c1cnnc(NN)c1N

conformer	shape	energy above the lowest (kJ/mol)
1	C1-C2-C4-C5 105°; N7-C8-N9-N10 -7°; C8-N9-N10-H22 93°; C8-C11-N12-H24 35°	0.00
2	C1-C2-C4-C5 -23°; N7-C8-N9-N10 -129°; C8-N9-N10-H22 80°; C8-C11-N12-H24 -163°	4.40
3	C1-C2-C4-C5 -112°; N7-C8-N9-N10 -7°; C8-N9-N10-H22 94°; C8-C11-N12-H24 35°	4.98
4	C1-C2-C4-C5 -115°; N7-C8-N9-N10 128°; C8-N9-N10-H22 -79°; C8-C11-N12-H24 29°	9.32

## CC1(C[C@@H]([Si](C)(C)C)S(=O)(=O)c2ccccc2)CCCCC1

conformer	shape	energy above the lowest (kJ/mol)
1	C1-C2-C3-C4 60°; C2-C3-C4-Si5 112°; C3-C4-Si5-C6 -34°; C3-C4-S9-O10 180°; C4-S9-C12-C13 -101°; C1 on C2 axial; C3 on C2 equatorial	0.00
2	C1-C2-C3-C4 -57°; C2-C3-C4-Si5 107°; C3-C4-Si5-C6 -109°; C3-C4-S9-O10 170°; C4-S9-C12-C13 -98°; C1 on C2 axial; C3 on C2 equatorial	2.62
3	C1-C2-C3-C4 58°; C2-C3-C4-Si5 122°; C3-C4-Si5-C6 -62°; C3-C4-S9-O10 162°; C4-S9-C12-C13 75°; C1 on C2 axial; C3 on C2 equatorial	8.79
4	C1-C2-C3-C4 48°; C2-C3-C4-Si5 120°; C3-C4-Si5-C6 173°; C3-C4-S9-O10 165°; C4-S9-C12-C13 75°; C1 on C2 equatorial; C3 on C2 axial	12.66
5	C1-C2-C3-C4 -36°; C2-C3-C4-Si5 160°; C3-C4-Si5-C6 -52°; C3-C4-S9-O10 83°; C4-S9-C12-C13 -77°; C1 on C2 equatorial; C3 on C2 axial	14.15